**Bonds broken and formed (computed, gas phase, 298.15 K, bond dissociation enthalpies in kJ/mol, ±2 kJ/mol)**

C#CC1C=COC=C1 + chloromethane (CCl) → propyne (C#CC) + ClC1C=COC=C1; broken C-C in C#CC1C=COC=C1 406.2, C-Cl in chloromethane (CCl) 349.7; formed C-C in propyne (C#CC) 528.0, C-Cl in ClC1C=COC=C1 256.4; ΔH 755.9 - 784.4 = -28.5 kJ/mol

O=[N+]([O-])c1nnco1 + hydrogen ([H][H]) → c1nnco1 + O=[NH+][O-]; broken C-N in O=[N+]([O-])c1nnco1 279.1, H-H in hydrogen ([H][H]) 435.4; formed C-H in c1nnco1 507.6, N-H in O=[NH+][O-] 294.5; ΔH 714.5 - 802.1 = -87.6 kJ/mol

CC(=O)NC=CCC1CC1 + hydrogen sulfide (S) → methanethiol (CS) + O=CNC=CCC1CC1; broken C-C in CC(=O)NC=CCC1CC1 371.9, S-H in hydrogen sulfide (S) 380.5; formed C-S in methanethiol (CS) 311.1, C-H in O=CNC=CCC1CC1 396.1; ΔH 752.4 - 707.2 = 45.2 kJ/mol

C#CC(N)C(=O)OCC(N)=O + hydrogen bromide (Br) → bromoacetylene (C#CBr) + NCC(=O)OCC(N)=O; broken C-C in C#CC(N)C(=O)OCC(N)=O 426.0, Br-H in hydrogen bromide (Br) 364.7; formed C-Br in bromoacetylene (C#CBr) 398.6, C-H in NCC(=O)OCC(N)=O 335.1; ΔH 790.7 - 733.7 = 57.0 kJ/mol

CCOc1cccc(C=O)c1 + hydrogen sulfide (S) → O=CS + CCOc1ccccc1; broken C-C in CCOc1cccc(C=O)c1 416.9, S-H in hydrogen sulfide (S) 380.5; formed C-S in O=CS 309.2, C-H in CCOc1ccccc1 469.9; ΔH 797.4 - 779.1 = 18.3 kJ/mol